## Isomers (computed, isolated molecules, 298.15 K)

### C6H6N8O (±3 kJ/mol)

isomer,relative enthalpy (kJ/mol)
O=C(Nc1cnccn1)Nc1nnn[nH]1,0
O=C(Nc1ccnnn1)Nc1cn[nH]n1,128
O=C(Nc1cncnc1)Nc1nnn[nH]1,29

### C4H10SSi (±0.7 kJ/mol)

isomer,relative enthalpy (kJ/mol)
CS/C=C/C[SiH3],5
CS/C=C\C[SiH3],0

### C5H9NS (±0.7 kJ/mol)

isomer,relative enthalpy (kJ/mol)
S/C=N/CC1CC1,1
S/C=N\CC1CC1,0

### C8H10N2O4 (±1 kJ/mol)

isomer,relative enthalpy (kJ/mol)
CC(=O)C[C@@H]1C(=O)NC(=O)[C@@H]1C(N)=O,4
CC(=O)C[C@@H]1C(=O)NC(=O)[C@H]1C(N)=O,0

### C9H9ClFNO2 (±1 kJ/mol)

isomer,relative enthalpy (kJ/mol)
C#C[C@@]1(F)[C@@H](O)CCCO[C@]1(Cl)C#N,1
C#C[C@@]1(F)[C@@H](O)CCCO[C@@]1(Cl)C#N,4
C#C[C@@]1(F)[C@H](O)CCCO[C@@]1(Cl)C#N,0
C#C[C@@]1(F)[C@H](O)CCCO[C@]1(Cl)C#N,3

### C5H6O (±0.7 kJ/mol)

isomer,relative enthalpy (kJ/mol)
C#C/C=C\CO,0
C#C/C=C/CO,0

### C12H17N3O3 (±1.2 kJ/mol)

isomer,relative enthalpy (kJ/mol)
C#C[C@@H]1C[C@]2(C(N)=O)CC[C@@H](C[N+](=O)[O-])[C@@H]2CN1,0
C#C[C@@H]1C[C@@]2(C(N)=O)CC[C@@H](C[N+](=O)[O-])[C@H]2CN1,7
C#C[C@@H]1C[C@@]2(C(N)=O)CC[C@H](C[N+](=O)[O-])[C@@H]2CN1,25
C#C[C@@H]1C[C@@]2(C(N)=O)CC[C@H](C[N+](=O)[O-])[C@H]2CN1,3

### C7H14O2S (±0.8 kJ/mol)

isomer,relative enthalpy (kJ/mol)
C[C@@H]1CCC[C@H]1S(C)(=O)=O,0
C[C@@H]1CCC[C@@H]1S(C)(=O)=O,12